**Computed bond lengths and angles (isolated molecules, atoms numbered as in the SMILES, hydrogens last)**

CC(=O)c1cccc(/C=C/[C@@H]2CO[C@@H]3CCC[C@H]4CCC[C@@]43C2)c1:

bond	length (Å)
C1-C2	1.508
C2=O3	1.215
C2-C4	1.495
C4:C5	1.393
C5:C6	1.393
C6:C7	1.386
C7:C8	1.403
C8-C9	1.467
C9=C10	1.338
C10-C11	1.505
C11-C12	1.536
C12-O13	1.421
O13-C14	1.417
C14-C15	1.510
C15-C16	1.554
C16-C17	1.556
C17-C18	1.514
C18-C19	1.519
C19-C20	1.558
C20-C21	1.560
C21-C22	1.535
C22-C23	1.536
C8:C24	1.393
C24:C4	1.395
C23-C11	1.556
C22-C14	1.525
C22-C18	1.539

angle	value (degrees)
C1-C2-O3	120.9
C1-C2-C4	118.5
O3-C2-C4	120.6
C2-C4-C5	122.2
C2-C4-C24	118.3
C5-C4-C24	119.5
C4-C5-C6	119.7
C5-C6-C7	120.4
C6-C7-C8	120.8
C7-C8-C9	122.8
C7-C8-C24	118.2
C9-C8-C24	119.0
C8-C9-C10	126.3
C9-C10-C11	123.3

CC(=O)c1cccc(/C=C/[C@@H]2CO[C@H]3CCC[C@@H]4CCC[C@]43C2)c1:

bond	length (Å)
C1-C2	1.508
C2=O3	1.215
C2-C4	1.496
C4:C5	1.397
C5:C6	1.389
C6:C7	1.389
C7:C8	1.399
C8-C9	1.469
C9=C10	1.338
C10-C11	1.495
C11-C12	1.540
C12-O13	1.419
O13-C14	1.415
C14-C15	1.510
C15-C16	1.553
C16-C17	1.556
C17-C18	1.514
C18-C19	1.519
C19-C20	1.558
C20-C21	1.561
C21-C22	1.534
C22-C23	1.535
C8:C24	1.395
C24:C4	1.392
C23-C11	1.545
C22-C14	1.526
C22-C18	1.536

angle	value (degrees)
C1-C2-O3	120.9
C1-C2-C4	118.5
O3-C2-C4	120.6
C2-C4-C5	122.1
C2-C4-C24	118.1
C5-C4-C24	119.8
C4-C5-C6	119.7
C5-C6-C7	120.1
C6-C7-C8	121.1
C7-C8-C9	119.2
C7-C8-C24	118.2
C9-C8-C24	122.6
C8-C9-C10	126.0
C9-C10-C11	124.4

CC(=O)c1cccc(/C=C/[C@@H]2CO[C@H]3CCC[C@H]4CCC[C@]43C2)c1:

bond	length (Å)
C1-C2	1.508
C2=O3	1.215
C2-C4	1.495
C4:C5	1.393
C5:C6	1.393
C6:C7	1.385
C7:C8	1.402
C8-C9	1.468
C9=C10	1.338
C10-C11	1.495
C11-C12	1.530
C12-O13	1.413
O13-C14	1.419
C14-C15	1.512
C15-C16	1.525
C16-C17	1.524
C17-C18	1.532
C18-C19	1.533
C19-C20	1.548
C20-C21	1.544
C21-C22	1.538
C22-C23	1.535
C8:C24	1.393
C24:C4	1.396
C23-C11	1.534
C22-C14	1.528
C22-C18	1.541

angle	value (degrees)
C1-C2-O3	120.9
C1-C2-C4	118.5
O3-C2-C4	120.6
C2-C4-C5	122.2
C2-C4-C24	118.3
C5-C4-C24	119.5
C4-C5-C6	119.7
C5-C6-C7	120.4
C6-C7-C8	120.8
C7-C8-C9	122.9
C7-C8-C24	118.2
C9-C8-C24	118.8
C8-C9-C10	126.6
C9-C10-C11	124.1

CSc1nc(C)c[nH]1:

bond	length (Å)
C1-S2	1.798
S2-C3	1.745
C3:N4	1.311
N4:C5	1.386
C5-C6	1.487
C5:C7	1.363
C7:N8	1.383
N8:C3	1.358

angle	value (degrees)
C1-S2-C3	98.2
S2-C3-N4	126.9
S2-C3-N8	121.1
N4-C3-N8	112.0
C3-N4-C5	105.4
N4-C5-C6	121.1
N4-C5-C7	110.0
C6-C5-C7	128.9
C5-C7-N8	105.7
C7-N8-C3	106.8

COC(=O)c1oc(C(=O)Nc2ocnc2OC)nc1OC(C)(C)C:

bond	length (Å)
C1-O2	1.432
O2-C3	1.338
C3=O4	1.206
C3-C5	1.457
C5:O6	1.372
O6:C7	1.326
C7-C8	1.489
C8=O9	1.206
C8-N10	1.371
N10-C11	1.380
C11:O12	1.381
O12:C13	1.336
C13:N14	1.296
N14:C15	1.377
C15-O16	1.336
O16-C17	1.428
C7:N18	1.304
N18:C19	1.375
C19-O20	1.320
O20-C21	1.461
C21-C22	1.517
C21-C23	1.519
C21-C24	1.520
C19:C5	1.374
C15:C11	1.356

angle	value (degrees)
C1-O2-C3	114.1
O2-C3-O4	124.9
O2-C3-C5	111.7
O4-C3-C5	123.3
C3-C5-O6	120.6
C3-C5-C19	132.2
O6-C5-C19	107.2
C5-O6-C7	104.5
O6-C7-C8	118.4
O6-C7-N18	115.4
C8-C7-N18	126.2
C7-C8-O9	122.8
C7-C8-N10	111.9
O9-C8-N10	125.3

C#CC/C=C/C=C/Cc1ccccc1:

bond	length (Å)
C1#C2	1.205
C2-C3	1.460
C3-C4	1.504
C4=C5	1.337
C5-C6	1.453
C6=C7	1.339
C7-C8	1.504
C8-C9	1.503
C9:C10	1.394
C10:C11	1.391
C11:C12	1.391
C12:C13	1.391
C13:C14	1.391
C14:C9	1.394

angle	value (degrees)
C1-C2-C3	179.4
C2-C3-C4	114.4
C3-C4-C5	125.4
C4-C5-C6	123.4
C5-C6-C7	122.8
C6-C7-C8	125.9
C7-C8-C9	114.4
C8-C9-C10	120.6
C8-C9-C14	120.7
C10-C9-C14	118.7
C9-C10-C11	120.8
C10-C11-C12	120.1
C11-C12-C13	119.6
C12-C13-C14	120.1